Computed electron affinities of radicals (isolated molecules, 298.15 K, machine-learned potential, ±2 kJ/mol)

| radical | anion | electron affinity (kJ/mol) |
| --- | --- | --- |
| COc1cccc(C[CH]C(N)=O)c1 | COc1cccc(C[CH-]C(N)=O)c1 | 169.6 |
| CSc1cccc(NC(=O)[CH]NC(C)=O)c1 | CSc1cccc(NC(=O)[CH-]NC(C)=O)c1 | 185.2 |
| O=C1[CH]C(CC(=O)O)CC=C1 | O=C1C=CCC(CC(=O)O)[CH-]1 | 187.9 |
| [CH2]C(=O)OC(C)c1ccc(Cl)cc1 | [CH2-]C(=O)OC(C)c1ccc(Cl)cc1 | 197.1 |
| O=C(O)[CH]C1CC=CC(=O)C1 | O=C(O)[CH-]C1CC=CC(=O)C1 | 211.9 |
| CCC1COC([S])C1 | CCC1COC([S-])C1 | 217.5 |
| [CH2]C(=O)NCC(=O)Nc1cccc(SC)c1 | [CH2-]C(=O)NCC(=O)Nc1cccc(SC)c1 | 233.4 |
| COc1cccc(CCC([NH])=O)c1 | COc1cccc(CCC([NH-])=O)c1 | 300.2 |
| CSc1cccc([N]C(=O)CNC(C)=O)c1 | CSc1cccc([N-]C(=O)CNC(C)=O)c1 | 302.3 |
| NC[N]C(=O)NC(F)F | NC[N-]C(=O)NC(F)F | 307.6 |
| CCC1=N[N]C(C=O)=C1 | CCc1cc(C=O)[n-]n1 | 339.8 |
| CSc1cccc(NC(=O)C[N]C(C)=O)c1 | CSc1cccc(NC(=O)C[N-]C(C)=O)c1 | 343.4 |
| NCNC(=O)[N]C(F)F | NCNC(=O)[N-]C(F)F | 344.4 |
| [O]C(=O)CC1CC=CC(=O)C1 | O=C([O-])CC1CC=CC(=O)C1 | 362.2 |